## Calculated isomers (gas phase, 298.15 K, ±0.013 eV)

### C8H16ClNO

isomer: relative enthalpy (eV)
CO[C@]1(Cl)CC[C@@H](N(C)C)C1: 0.022
CO[C@]1(Cl)CC[C@H](N(C)C)C1: 0.000

### C4H6O3S

O=C(S)CC(=O)CO: 0.382
O=C(O)[C@H]1CSCO1: 0.202
COC(=O)CC(=O)S: 0.000

### C6H3NO2

C#Cc1coc(C=O)n1: 1.303
C#Cc1nc(C=O)co1: 1.278
N#Cc1cc(=O)cco1: 0.026
N#Cc1ccc(C=O)o1: 0.006
N#Cc1cocc1C=O: 0.000

### C14H22N4S

c1cc(CN[C@H]2CCC[C@H]3CSCC[C@@H]3C2)nnn1: 0.155
c1cc(CN[C@H]2CCC[C@@H]3CSCC[C@@H]3C2)nnn1: 0.151
c1cc(CN[C@H]2CCC[C@H]3CSCC[C@H]3C2)nnn1: 0.081
c1cc(CN[C@H]2CCC[C@@H]3CSCC[C@H]3C2)nnn1: 0.000

### C14H26N6OS

CO[C@H]1NCN[C@]2(CCCc3nnc[nH]3)SCN(C(C)C)[C@@H]12: 0.409
CO[C@H]1NCN[C@@]2(CCCc3nnc[nH]3)SCN(C(C)C)[C@H]12: 0.334
CO[C@H]1NCN[C@@]2(CCCc3nnc[nH]3)SCN(C(C)C)[C@@H]12: 0.136
CO[C@H]1NCN[C@]2(CCCc3nnc[nH]3)SCN(C(C)C)[C@H]12: 0.000

### C7H10F2O3S

CS(=O)(=O)[C@H]1CC[C@@H](C(F)F)C1=O: 0.040
CS(=O)(=O)[C@H]1CC[C@H](C(F)F)C1=O: 0.000

### C7H8N2O2S

CS[C@H]1C(=O)NC(=O)[C@H]1CC#N: 0.035
CS[C@H]1C(=O)NC(=O)[C@@H]1CC#N: 0.000

### C3H8NO3P

COC[P@H]C[N+](=O)[O-]: 2.401
O=[N+]([O-])C[P@H]CCO: 1.850
O=[N+]([O-])[P@H]CCCO: 1.699
CP(C)(=O)C[N+](=O)[O-]: 0.000